## Deprotonation enthalpies of ON=CC1CC(Br)CS1 (computed, gas phase, 298.15 K, machine-learned potential, ±0.5 kcal/mol)

ion formed: atom, deprotonation enthalpy (kcal/mol)
- [O-]N=CC1CC(Br)CS1: O, 353.1